Calculated conformers (isolated molecules, atoms numbered as in the SMILES, hydrogens last, machine-learned potential, ±0.4 kJ/mol)

FC[SiH2]c1ccc(C(F)(F)F)cc1:

conformer: shape, energy above the lowest (kJ/mol)
- 1: F1-C2-Si3-C4 62°; C2-Si3-C4-C5 128°; C6-C7-C8-F9 -89°, 0.00
- 2: F1-C2-Si3-C4 -180°; C2-Si3-C4-C5 -89°; C6-C7-C8-F9 152°, 1.47

C#CCCc1cccc([S@](C)=O)c1:

- 1: C2-C3-C4-C5 -65°; C3-C4-C5-C6 -88°; C8-C9-S10-C11 105°, 0.00
- 2: C2-C3-C4-C5 -64°; C3-C4-C5-C6 97°; C8-C9-S10-C11 -76°, 0.94
- 3: C2-C3-C4-C5 64°; C3-C4-C5-C6 -98°; C8-C9-S10-C11 -77°, 1.17
- 4: C2-C3-C4-C5 179°; C3-C4-C5-C6 -92°; C8-C9-S10-C11 -79°, 1.68
- 5: C2-C3-C4-C5 -179°; C3-C4-C5-C6 92°; C8-C9-S10-C11 -77°, 1.90

FC(F)C1COC1:

- 1: F1-C2-C4-C5 -74°, 0.00
- 2: F1-C2-C4-C5 -48°, 2.98

13
FC(F)C1COC1 conformer 1, 0.00 kJ/mol
F -0.149 1.891 1.478
C -0.180 0.543 1.308
F 0.483 -0.008 2.359
C 0.493 0.171 0.023
C -0.352 0.509 -1.210
O -0.768 -0.866 -1.339
C 0.231 -1.283 -0.385
H -1.221 0.220 1.358
H 1.524 0.515 0.041
H -1.194 1.183 -1.061
H 0.233 0.833 -2.071
H -0.178 -1.944 0.377
H 1.078 -1.763 -0.877

13
FC(F)C1COC1 conformer 2, 2.98 kJ/mol
F 1.717 -0.633 0.835
C 0.423 -0.635 1.252
F 0.371 0.126 2.380
C -0.471 -0.041 0.206
C -0.001 1.290 -0.398
O 0.096 0.703 -1.712
C -0.307 -0.588 -1.220
H 0.166 -1.658 1.525
H -1.491 -0.040 0.581
H -0.728 2.099 -0.370
H 0.965 1.640 -0.039
H -1.221 -0.934 -1.698
H 0.483 -1.329 -1.342

OCc1ccnc(-c2ccccc2)c1:

- 1: H15-O1-C2-C3 -180°; O1-C2-C3-C4 180°; N6-C7-C8-C9 -21°, 0.00
- 2: H15-O1-C2-C3 180°; O1-C2-C3-C4 3°; N6-C7-C8-C9 -158°, 0.67

O=C(CC(F)F)/N=C/c1cccs1:

- 1: O1-C2-C3-C4 18°; C2-C3-C4-F5 -172°; O1-C2-N7-C8 -36°; N7-C8-C9-C10 -180°, 0.00
- 2: O1-C2-C3-C4 141°; C2-C3-C4-F5 -177°; O1-C2-N7-C8 -38°; N7-C8-C9-C10 179°, 0.89
- 3: O1-C2-C3-C4 -16°; C2-C3-C4-F5 -73°; O1-C2-N7-C8 36°; N7-C8-C9-C10 0°, 6.35
- 4: O1-C2-C3-C4 140°; C2-C3-C4-F5 -60°; O1-C2-N7-C8 -39°; N7-C8-C9-C10 -2°, 7.59